**Proton affinities, computed (isolated molecules, 298.15 K, ±0.5 kcal/mol)**

**SC1COC(Br)C1**

| ion formed | atom | proton affinity (kcal/mol) |
| --- | --- | --- |
| [SH2+]C1COC(Br)C1 | S | 189.2 |
| SC1C[OH+]C(Br)C1 | O | 184.6 |

**CC(=S)OCC(F)(F)F**

| ion formed | atom | proton affinity (kcal/mol) |
| --- | --- | --- |
| CC(=[SH+])OCC(F)(F)F | S | 193.3 |

**COc1ccnnc1**

| ion formed | atom | proton affinity (kcal/mol) |
| --- | --- | --- |
| COc1cc[nH+]nc1 | N | 226.8 |
| COc1ccn[nH+]c1 | N | 223.0 |
| C[OH+]c1ccnnc1 | O | 169.9 |